Proton affinity by substituent, calculated (gas phase, 298.15 K, from a machine-learned potential, ±2 kJ/mol)

{"substituent": "chloro", "molecule": "ClCOCOc1ccccc1", "product": "ClC[OH+]COc1ccccc1", "proton_affinity_kj_per_mol": 767.8}
{"substituent": "mercapto", "molecule": "SCOCOc1ccccc1", "product": "SC[OH+]COc1ccccc1", "proton_affinity_kj_per_mol": 803.5}
{"substituent": "H", "molecule": "COCOc1ccccc1", "product": "C[OH+]COc1ccccc1", "proton_affinity_kj_per_mol": 804.8}
{"substituent": "phenoxy", "molecule": "c1ccc(OCOCOc2ccccc2)cc1", "product": "c1ccc(OC[OH+]COc2ccccc2)cc1", "proton_affinity_kj_per_mol": 814.8}
{"substituent": "dihydroxyboryl", "molecule": "OB(O)COCOc1ccccc1", "product": "OB(O)C[OH+]COc1ccccc1", "proton_affinity_kj_per_mol": 825.1}
{"substituent": "methoxycarbonyl", "molecule": "COC(=O)COCOc1ccccc1", "product": "COC(=O)C[OH+]COc1ccccc1", "proton_affinity_kj_per_mol": 833.8}
{"substituent": "carboxymethyl", "molecule": "O=C(O)CCOCOc1ccccc1", "product": "O=C(O)CC[OH+]COc1ccccc1", "proton_affinity_kj_per_mol": 862.4}

{"substituent": "trifluoromethyl", "molecule": "C[Si](C)(C)C(N)(C#N)CC(F)(F)F", "product": "C[Si](C)(C)C([NH3+])(C#N)CC(F)(F)F", "proton_affinity_kj_per_mol": 870.1}
{"substituent": "bromo", "molecule": "C[Si](C)(C)C(N)(C#N)CBr", "product": "C[Si](C)(C)C([NH3+])(C#N)CBr", "proton_affinity_kj_per_mol": 878.5}
{"substituent": "H", "molecule": "CC(N)(C#N)[Si](C)(C)C", "product": "CC([NH3+])(C#N)[Si](C)(C)C", "proton_affinity_kj_per_mol": 884.9}
{"substituent": "phenoxy", "molecule": "C[Si](C)(C)C(N)(C#N)COc1ccccc1", "product": "C[Si](C)(C)C([NH3+])(C#N)COc1ccccc1", "proton_affinity_kj_per_mol": 900.4}
{"substituent": "dimethylphosphino", "molecule": "CP(C)CC(N)(C#N)[Si](C)(C)C", "product": "CP(C)CC([NH3+])(C#N)[Si](C)(C)C", "proton_affinity_kj_per_mol": 915.4}
{"substituent": "propargyl", "molecule": "C#CCCC(N)(C#N)[Si](C)(C)C", "product": "C#CCCC([NH3+])(C#N)[Si](C)(C)C", "proton_affinity_kj_per_mol": 915.7}
{"substituent": "hydroxymethyl", "molecule": "C[Si](C)(C)C(N)(C#N)CCO", "product": "C[Si](C)(C)C([NH3+])(C#N)CCO", "proton_affinity_kj_per_mol": 935.3}
{"substituent": "carbamoyl", "molecule": "C[Si](C)(C)C(N)(C#N)CC(N)=O", "product": "C[Si](C)(C)C([NH3+])(C#N)CC(N)=O", "proton_affinity_kj_per_mol": 936.2}

{"substituent": "nitro", "molecule": "CC(=O)Nc1ccncc1[N+](=O)[O-]", "product": "CC(=O)Nc1cc[nH+]cc1[N+](=O)[O-]", "proton_affinity_kj_per_mol": 914.9}
{"substituent": "cyano", "molecule": "CC(=O)Nc1ccncc1C#N", "product": "CC(=O)Nc1cc[nH+]cc1C#N", "proton_affinity_kj_per_mol": 916.4}
{"substituent": "trifluoromethyl", "molecule": "CC(=O)Nc1ccncc1C(F)(F)F", "product": "CC(=O)Nc1cc[nH+]cc1C(F)(F)F", "proton_affinity_kj_per_mol": 931.3}
{"substituent": "methylsulfonyl", "molecule": "CC(=O)Nc1ccncc1S(C)(=O)=O", "product": "CC(=O)Nc1cc[nH+]cc1S(C)(=O)=O", "proton_affinity_kj_per_mol": 934.6}
{"substituent": "formyl", "molecule": "CC(=O)Nc1ccncc1C=O", "product": "CC(=O)Nc1cc[nH+]cc1C=O", "proton_affinity_kj_per_mol": 936.6}
{"substituent": "fluoro", "molecule": "CC(=O)Nc1ccncc1F", "product": "CC(=O)Nc1cc[nH+]cc1F", "proton_affinity_kj_per_mol": 940.9}
{"substituent": "chloro", "molecule": "CC(=O)Nc1ccncc1Cl", "product": "CC(=O)Nc1cc[nH+]cc1Cl", "proton_affinity_kj_per_mol": 943.2}
{"substituent": "bromo", "molecule": "CC(=O)Nc1ccncc1Br", "product": "CC(=O)Nc1cc[nH+]cc1Br", "proton_affinity_kj_per_mol": 944.9}
{"substituent": "carboxy", "molecule": "CC(=O)Nc1ccncc1C(=O)O", "product": "CC(=O)Nc1cc[nH+]cc1C(=O)O", "proton_affinity_kj_per_mol": 948.8}
{"substituent": "acetyl", "molecule": "CC(=O)Nc1ccncc1C(C)=O", "product": "CC(=O)Nc1cc[nH+]cc1C(C)=O", "proton_affinity_kj_per_mol": 949.3}
{"substituent": "carbamoyl", "molecule": "CC(=O)Nc1ccncc1C(N)=O", "product": "CC(=O)Nc1cc[nH+]cc1C(N)=O", "proton_affinity_kj_per_mol": 949.7}
{"substituent": "mercapto", "molecule": "CC(=O)Nc1ccncc1S", "product": "CC(=O)Nc1cc[nH+]cc1S", "proton_affinity_kj_per_mol": 955.0}
{"substituent": "ethynyl", "molecule": "C#Cc1cnccc1NC(C)=O", "product": "C#Cc1c[nH+]ccc1NC(C)=O", "proton_affinity_kj_per_mol": 956.3}
{"substituent": "hydroxy", "molecule": "CC(=O)Nc1ccncc1O", "product": "CC(=O)Nc1cc[nH+]cc1O", "proton_affinity_kj_per_mol": 957.0}
{"substituent": "methoxycarbonyl", "molecule": "COC(=O)c1cnccc1NC(C)=O", "product": "COC(=O)c1c[nH+]ccc1NC(C)=O", "proton_affinity_kj_per_mol": 959.2}
{"substituent": "acetamido", "molecule": "CC(=O)Nc1ccncc1NC(C)=O", "product": "CC(=O)Nc1cc[nH+]cc1NC(C)=O", "proton_affinity_kj_per_mol": 960.1}
{"substituent": "methylthio", "molecule": "CSc1cnccc1NC(C)=O", "product": "CSc1c[nH+]ccc1NC(C)=O", "proton_affinity_kj_per_mol": 962.9}
{"substituent": "H", "molecule": "CC(=O)Nc1ccncc1", "product": "CC(=O)Nc1cc[nH+]cc1", "proton_affinity_kj_per_mol": 964.1}
{"substituent": "hydroxymethyl", "molecule": "CC(=O)Nc1ccncc1CO", "product": "CC(=O)Nc1cc[nH+]cc1CO", "proton_affinity_kj_per_mol": 966.2}
{"substituent": "acetoxy", "molecule": "CC(=O)Nc1ccncc1OC(C)=O", "product": "CC(=O)Nc1cc[nH+]cc1OC(C)=O", "proton_affinity_kj_per_mol": 967.9}
{"substituent": "amino", "molecule": "CC(=O)Nc1ccncc1N", "product": "CC(=O)Nc1cc[nH+]cc1N", "proton_affinity_kj_per_mol": 969.5}
{"substituent": "vinyl", "molecule": "C=Cc1cnccc1NC(C)=O", "product": "C=Cc1c[nH+]ccc1NC(C)=O", "proton_affinity_kj_per_mol": 970.3}
{"substituent": "methoxy", "molecule": "COc1cnccc1NC(C)=O", "product": "COc1c[nH+]ccc1NC(C)=O", "proton_affinity_kj_per_mol": 974.6}
{"substituent": "methyl", "molecule": "CC(=O)Nc1ccncc1C", "product": "CC(=O)Nc1cc[nH+]cc1C", "proton_affinity_kj_per_mol": 974.8}
{"substituent": "ethyl", "molecule": "CCc1cnccc1NC(C)=O", "product": "CCc1c[nH+]ccc1NC(C)=O", "proton_affinity_kj_per_mol": 978.9}
{"substituent": "aminomethyl", "molecule": "CC(=O)Nc1ccncc1CN", "product": "CC(=O)Nc1cc[nH+]cc1CN", "proton_affinity_kj_per_mol": 980.3}
{"substituent": "cyclopropyl", "molecule": "CC(=O)Nc1ccncc1C1CC1", "product": "CC(=O)Nc1cc[nH+]cc1C1CC1", "proton_affinity_kj_per_mol": 980.3}
{"substituent": "dimethylamino", "molecule": "CC(=O)Nc1ccncc1N(C)C", "product": "CC(=O)Nc1cc[nH+]cc1N(C)C", "proton_affinity_kj_per_mol": 980.6}
{"substituent": "phenyl", "molecule": "CC(=O)Nc1ccncc1-c1ccccc1", "product": "CC(=O)Nc1cc[nH+]cc1-c1ccccc1", "proton_affinity_kj_per_mol": 981.3}
{"substituent": "benzyl", "molecule": "CC(=O)Nc1ccncc1Cc1ccccc1", "product": "CC(=O)Nc1cc[nH+]cc1Cc1ccccc1", "proton_affinity_kj_per_mol": 982.4}
{"substituent": "isopropyl", "molecule": "CC(=O)Nc1ccncc1C(C)C", "product": "CC(=O)Nc1cc[nH+]cc1C(C)C", "proton_affinity_kj_per_mol": 983.2}
{"substituent": "tert-butyl", "molecule": "CC(=O)Nc1ccncc1C(C)(C)C", "product": "CC(=O)Nc1cc[nH+]cc1C(C)(C)C", "proton_affinity_kj_per_mol": 986.5}